## Computed conformers of C1CN[C@H]2CSC[C@@H]2C1 (gas phase, atoms numbered as in the SMILES, hydrogens last, from a machine-learned potential, ±0.004 eV)

conformer: shape | energy above the lowest (eV)
1: C5 on C4 equatorial; C7 on C8 equatorial | 0.000
2: C5 on C4 equatorial; C7 on C8 equatorial | 0.034
3: differs in other angles | 0.324